Conformers (calculated, gas phase, atoms numbered as in the SMILES, hydrogens last, ±0.1 kcal/mol)

**C[C@H]1C[C@@H]2C[C@H]([Si](C)(C)C)N[C@@H]2CCN1CONc1nnon1**

conformer: shape, energy above the lowest (kcal/mol)
- 1: C5-C6-Si7-C8 71°; C14-N15-C16-O17 -83°; N15-C16-O17-N18 71°; C16-O17-N18-C19 -129°; O17-N18-C19-N20 -156°, 0.00
- 2: C5-C6-Si7-C8 174°; C14-N15-C16-O17 68°; N15-C16-O17-N18 178°; C16-O17-N18-C19 -104°; O17-N18-C19-N20 -160°, 0.70
- 3: C5-C6-Si7-C8 -66°; C14-N15-C16-O17 67°; N15-C16-O17-N18 180°; C16-O17-N18-C19 -113°; O17-N18-C19-N20 51°, 0.92
- 4: C5-C6-Si7-C8 51°; C14-N15-C16-O17 83°; N15-C16-O17-N18 -71°; C16-O17-N18-C19 -113°; O17-N18-C19-N20 -155°, 1.14
- 5: C5-C6-Si7-C8 71°; C14-N15-C16-O17 -77°; N15-C16-O17-N18 -67°; C16-O17-N18-C19 -150°; O17-N18-C19-N20 56°, 1.50

**NCc1cccc(C(=O)CC(N)=O)c1**

- 1: H15-N1-C2-C3 -63°; N1-C2-C3-C4 -112°; C6-C7-C8-O9 11°; C7-C8-C10-C11 -83°; C8-C10-C11-N12 -66°, 0.00
- 2: H15-N1-C2-C3 68°; N1-C2-C3-C4 41°; C6-C7-C8-O9 15°; C7-C8-C10-C11 -88°; C8-C10-C11-N12 -62°, 0.02
- 3: H15-N1-C2-C3 55°; N1-C2-C3-C4 -103°; C6-C7-C8-O9 13°; C7-C8-C10-C11 -85°; C8-C10-C11-N12 -66°, 0.04
- 4: H15-N1-C2-C3 -67°; N1-C2-C3-C4 -44°; C6-C7-C8-O9 -164°; C7-C8-C10-C11 -91°; C8-C10-C11-N12 -60°, 0.10
- 5: H15-N1-C2-C3 69°; N1-C2-C3-C4 -144°; C6-C7-C8-O9 -5°; C7-C8-C10-C11 -169°; C8-C10-C11-N12 -22°; hydrogen bond N12-H···O9 1.93 Å, 0.32

**CS(=O)(=O)CC(=O)c1cccc(C2CC2)c1**

- 1: C1-S2-C5-C6 60°; S2-C5-C6-O7 -85°; C5-C6-C8-C9 -17°; C11-C12-C13-C14 36°, 0.00
- 2: C1-S2-C5-C6 64°; S2-C5-C6-O7 -86°; C5-C6-C8-C9 166°; C11-C12-C13-C14 144°, 0.38
- 3: C1-S2-C5-C6 -63°; S2-C5-C6-O7 84°; C5-C6-C8-C9 -165°; C11-C12-C13-C14 59°, 0.94
- 4: C1-S2-C5-C6 64°; S2-C5-C6-O7 -84°; C5-C6-C8-C9 -17°; C11-C12-C13-C14 -59°, 0.97
- 5: C1-S2-C5-C6 63°; S2-C5-C6-O7 -84°; C5-C6-C8-C9 -16°; C11-C12-C13-C14 129°, 1.05